## Proton affinities of C#CCc1cc(S(C)=O)on1 (computed, isolated molecules, 298.15 K, from a machine-learned potential, ±0.5 kcal/mol)

| ion formed | atom | proton affinity (kcal/mol) |
| --- | --- | --- |
| C#CCc1cc(S(C)=[OH+])on1 | O | 206.3 |
| C#CCc1cc(S(C)=O)o[nH+]1 | N | 205.8 |